Bonds broken and formed (calculated, gas phase, 298.15 K, bond dissociation enthalpies in kJ/mol, ±2 kJ/mol)

CC(C)CCCCS(C)(=O)=O + S (hydrogen sulfide) -> CC(C)CCS + CCS(C)(=O)=O: ΔH 14 kJ/mol
  broken: C-C in CC(C)CCCCS(C)(=O)=O 370, S-H in S (hydrogen sulfide) 380
  formed: C-S in CC(C)CCS 313, C-H in CCS(C)(=O)=O 423